Bond dissociation enthalpies (computed, isolated molecules, 298.15 K, ±0.5 kcal/mol)

CC(C)(C)c1cc(Cl)cc(C(N)=O)c1:

bond  radicals formed                                         bond dissociation enthalpy (kcal/mol)
C-C   [CH3] (methyl radical) + C[C](C)c1cc(Cl)cc(C(N)=O)c1    76.0
C-Cl  CC(C)(C)c1c[c]cc(C(N)=O)c1 + [Cl] (chlorine atom)       96.8
C-N   CC(C)(C)c1cc(Cl)cc([C]=O)c1 + [NH2] (amino radical)     98.4
C-C   C[C](C)C (tert-butyl radical) + NC(=O)c1c[c]cc(Cl)c1    99.6
C-C   CC(C)(C)c1c[c]cc(Cl)c1 + N[C]=O                         100.5
C-H   [CH2]C(C)(C)c1cc(Cl)cc(C(N)=O)c1 + [H] (hydrogen atom)  102.4
C-H   CC(C)(C)c1[c]c(C(N)=O)cc(Cl)c1 + [H] (hydrogen atom)    110.7
N-H   CC(C)(C)c1cc(Cl)cc(C([NH])=O)c1 + [H] (hydrogen atom)   110.7
C-H   CC(C)(C)c1cc(Cl)[c]c(C(N)=O)c1 + [H] (hydrogen atom)    112.9
C-H   CC(C)(C)c1[c]c(Cl)cc(C(N)=O)c1 + [H] (hydrogen atom)    113.3

COc1n[nH]c(C#N)n1:

bond  radicals formed                              bond dissociation enthalpy (kcal/mol)
C-O   [CH3] (methyl radical) + N#Cc1nc([O])n[nH]1  71.3
N-H   COC1=N[N]C(C#N)=N1 + [H] (hydrogen atom)     97.2
C-H   [CH2]Oc1n[nH]c(C#N)n1 + [H] (hydrogen atom)  99.7
C-O   C[O] (methoxy radical) + N#Cc1n[c]n[nH]1     111.9
C-C   COc1n[c][nH]n1 + [C]#N                       133.5

N#CC1CCCC(N)N1:

bond  radicals formed                          bond dissociation enthalpy (kcal/mol)
C-H   N#C[C]1CCCC(N)N1 + [H] (hydrogen atom)   83.2
C-N   N#CC1CCC[CH]N1 + [NH2] (amino radical)   84.5
C-H   N#CC1CCC[C](N)N1 + [H] (hydrogen atom)   92.3
N-H   N#CC1CCCC(N)[N]1 + [H] (hydrogen atom)   97.5
C-H   N#CC1C[CH]CC(N)N1 + [H] (hydrogen atom)  99.5
C-H   N#CC1CC[CH]C(N)N1 + [H] (hydrogen atom)  101.1
C-H   N#CC1[CH]CCC(N)N1 + [H] (hydrogen atom)  101.6
N-H   N#CC1CCCC([NH])N1 + [H] (hydrogen atom)  101.8
C-C   [C]#N + NC1CCC[CH]N1                     112.7

CS(=O)(=O)CC=CC(=O)CCO:

bond  radicals formed                                      bond dissociation enthalpy (kcal/mol)
C-S   C[S](=O)=O + [CH2]C=CC(=O)CCO                        54.1
C-S   [CH3] (methyl radical) + O=C(C=CC[S](=O)=O)CCO       72.8
C-C   [CH2]C(=O)C=CCS(C)(=O)=O + [CH2]O                    82.5
C-H   CS(=O)(=O)[CH]C=CC(=O)CCO + [H] (hydrogen atom)      86.4
C-C   CS(=O)(=O)CC=C[C]=O + [CH2]CO                        86.9
C-H   CS(=O)(=O)CC=CC(=O)[CH]CO + [H] (hydrogen atom)      93.2
C-H   CS(=O)(=O)CC=CC(=O)C[CH]O + [H] (hydrogen atom)      95.2
C-O   [CH2]CC(=O)C=CCS(C)(=O)=O + [OH] (hydroxyl radical)  95.8
C-C   [CH]=CCS(C)(=O)=O + O=[C]CCO                         97.1
C-C   [CH2]S(C)(=O)=O + [CH]=CC(=O)CCO                     104.3
C-H   [CH2]S(=O)(=O)CC=CC(=O)CCO + [H] (hydrogen atom)     105.4
C-H   CS(=O)(=O)CC=[C]C(=O)CCO + [H] (hydrogen atom)       107.7
O-H   CS(=O)(=O)CC=CC(=O)CC[O] + [H] (hydrogen atom)       107.7
C-H   CS(=O)(=O)C[C]=CC(=O)CCO + [H] (hydrogen atom)       109.2

COCC=NCSC:

bond  radicals formed                       bond dissociation enthalpy (kcal/mol)
C-S   [CH2]N=CCOC + C[S]                    61.3
C-N   COCC=[N] + [CH2]SC                    67.4
C-O   C[O] (methoxy radical) + [CH2]C=NCSC  72.6
C-S   COCC=NC[S] + [CH3] (methyl radical)   74.6
C-H   COCC=N[CH]SC + [H] (hydrogen atom)    80.6
C-H   CO[CH]C=NCSC + [H] (hydrogen atom)    81.8
C-O   [CH3] (methyl radical) + CSCN=CC[O]   83.8
C-C   [CH2]OC + [CH]=NCSC                   86.3
C-H   [CH2]SCN=CCOC + [H] (hydrogen atom)   94.6
C-H   [CH2]OCC=NCSC + [H] (hydrogen atom)   96.4
C-H   COC[C]=NCSC + [H] (hydrogen atom)     97.4

NC(C=O)C(=O)NCC(F)(F)F:

bond  radicals formed                                  bond dissociation enthalpy (kcal/mol)
C-C   N[CH]C=O + O=[C]NCC(F)(F)F                       67.5
C-H   N[C](C=O)C(=O)NCC(F)(F)F + [H] (hydrogen atom)   71.9
C-C   N[CH]C(=O)NCC(F)(F)F + [CH]=O (formyl radical)   72.6
C-N   [NH2] (amino radical) + O=C[CH]C(=O)NCC(F)(F)F   80.0
C-C   [CH2]NC(=O)C(N)C=O + F[C](F)F                    92.3
C-H   NC([C]=O)C(=O)NCC(F)(F)F + [H] (hydrogen atom)   93.8
C-H   NC(C=O)C(=O)N[CH]C(F)(F)F + [H] (hydrogen atom)  94.8
C-N   [NH]C(=O)C(N)C=O + [CH2]C(F)(F)F                 102.4
N-H   [NH]C(C=O)C(=O)NCC(F)(F)F + [H] (hydrogen atom)  102.5
C-N   NC([C]=O)C=O + [NH]CC(F)(F)F                     102.5
N-H   NC(C=O)C(=O)[N]CC(F)(F)F + [H] (hydrogen atom)   114.4
C-F   NC(C=O)C(=O)NC[C](F)F + [F] (fluorine atom)      127.9

C#CCC(=O)Nc1cccc(O)c1:

bond  radicals formed                                 bond dissociation enthalpy (kcal/mol)
C-C   C#C[CH2] + O=[C]Nc1cccc(O)c1                    77.3
C-N   C#CC[C]=O + [NH]c1cccc(O)c1                     87.2
C-H   C#C[CH]C(=O)Nc1cccc(O)c1 + [H] (hydrogen atom)  87.2
O-H   C#CCC(=O)Nc1cccc([O])c1 + [H] (hydrogen atom)   88.5
N-H   C#CCC(=O)[N]c1cccc(O)c1 + [H] (hydrogen atom)   98.9
C-O   C#CCC(=O)Nc1c[c]ccc1 + [OH] (hydroxyl radical)  112.3
C-H   C#CCC(=O)Nc1c[c]cc(O)c1 + [H] (hydrogen atom)   112.9
C-H   C#CCC(=O)Nc1[c]c(O)ccc1 + [H] (hydrogen atom)   113.7
C-N   C#CCC([NH])=O + Oc1c[c]ccc1                     113.8
C-H   C#CCC(=O)Nc1[c]ccc(O)c1 + [H] (hydrogen atom)   114.3
C-H   C#CCC(=O)Nc1cc[c]c(O)c1 + [H] (hydrogen atom)   114.9
C-C   [C]#C + [CH2]C(=O)Nc1cccc(O)c1                  121.8
C-H   [C]#CCC(=O)Nc1cccc(O)c1 + [H] (hydrogen atom)   133.7

CCC(=O)N(C)CSC:

bond  radicals formed                             bond dissociation enthalpy (kcal/mol)
C-S   [CH2]N(C)C(=O)CC + C[S]                     66.2
C-S   CCC(=O)N(C)C[S] + [CH3] (methyl radical)    74.8
C-N   CCC(=O)[N]C + [CH2]SC                       83.4
C-C   [CH2]C (ethyl radical) + CSCN(C)[C]=O       85.2
C-C   [CH3] (methyl radical) + [CH2]C(=O)N(C)CSC  86.8
C-N   CCC(=O)[N]CSC + [CH3] (methyl radical)      89.0
C-N   CC[C]=O + C[N]CSC                           91.1
C-H   [CH2]N(CSC)C(=O)CC + [H] (hydrogen atom)    92.9
C-H   CCC(=O)N(C)[CH]SC + [H] (hydrogen atom)     93.2
C-H   C[CH]C(=O)N(C)CSC + [H] (hydrogen atom)     94.0
C-H   [CH2]SCN(C)C(=O)CC + [H] (hydrogen atom)    95.1
C-H   [CH2]CC(=O)N(C)CSC + [H] (hydrogen atom)    102.3